Computed enthalpies of isomers (gas phase, 298.15 K)

C6H9F2NO (±0.8 kJ/mol):

isomer	relative enthalpy (kJ/mol)
COC/N=C/C=C/C(F)F	0.0
COC/N=C/C=C\C(F)F	9.0
COC/N=C\C=C\C(F)F	19.8
COC/N=C\C=C/C(F)F	29.0

C12H18N4O3S (±1.3 kJ/mol):

isomer	relative enthalpy (kJ/mol)
CC(=O)[C@H]1C[C@@H](NCn2ccnc2)CSC[C@@H]1[N+](=O)[O-]	0.0
CC(=O)[C@H]1C[C@H](NCn2ccnc2)CSC[C@@H]1[N+](=O)[O-]	1.7
CC(=O)[C@H]1C[C@@H](NCn2ccnc2)CSC[C@H]1[N+](=O)[O-]	4.1
CC(=O)[C@H]1C[C@H](NCn2ccnc2)CSC[C@H]1[N+](=O)[O-]	17.4

C15H17BrN4OS (±1.3 kJ/mol):

isomer	relative enthalpy (kJ/mol)
C#C[C@]12C[C@H]1C[C@@](C=O)(/N=C/c1nnsn1)C[C@@](Br)(CC)C2	0.0
C#C[C@]12C[C@H]1C[C@](C=O)(/N=C/c1nnsn1)C[C@@](Br)(CC)C2	5.6
C#C[C@]12C[C@H]1C[C@](C=O)(/N=C\c1nnsn1)C[C@](Br)(CC)C2	11.0
C#C[C@]12C[C@H]1C[C@](C=O)(/N=C\c1nnsn1)C[C@@](Br)(CC)C2	20.9

C6H17NOSSi (±1.9 kJ/mol):

isomer	relative enthalpy (kJ/mol)
CS[C@](N)(O)C[Si](C)(C)C	0.0
C[S@](=O)[C@@H](N)C[Si](C)(C)C	65.5